Enthalpies of isomers, calculated (isolated molecules, 298.15 K)

C8H12ClF3O (±0.2 kcal/mol):

| isomer | ΔH relative to the lowest isomer listed (kcal/mol) |
| --- | --- |
| FC(F)(F)OCC[C@@H]1CCC[C@@H]1Cl | 0.0 |
| FC(F)(F)OCC[C@@H]1CCC[C@H]1Cl | 1.1 |

C9H12N2O5S (±0.7 kcal/mol):

| isomer | ΔH relative to the lowest isomer listed (kcal/mol) |
| --- | --- |
| CS(=O)(=O)[C@@]1(C(=O)Nc2ncco2)CCOC1 | 0.0 |
| COC(=O)c1ncc(S(=O)(=O)[C@@H]2CC[C@@H]2O)[nH]1 | 3.5 |
| CS(=O)(=O)[C@@](N)(O)Cc1ccc([N+](=O)[O-])cc1 | 41.7 |

C13H11F3 (±0.3 kcal/mol):

| isomer | ΔH relative to the lowest isomer listed (kcal/mol) |
| --- | --- |
| C#C[C@@H]1CC[C@H]1c1ccc(C(F)(F)F)cc1 | 0.0 |
| C#C[C@@H]1CC[C@@H]1c1ccc(C(F)(F)F)cc1 | 1.5 |

C12H11F2N3O3 (±0.3 kcal/mol):

| isomer | ΔH relative to the lowest isomer listed (kcal/mol) |
| --- | --- |
| N#Cc1cc([C@@H](CO)C(N)=O)c(/C=N/O)cc1C(F)F | 0.0 |
| N#Cc1cc([C@@H](CO)C(N)=O)c(/C=N\O)cc1C(F)F | 1.3 |